**Calculated conformers (gas phase, atoms numbered as in the SMILES, hydrogens last, ±0.4 kJ/mol)**

**COCC[C@@H](C)C(=O)O**

conformer,shape,relative energy (kJ/mol)
1,C1-O2-C3-C4 179°; O2-C3-C4-C5 -59°; C3-C4-C5-C6 175°; C4-C5-C7-O8 -21°; C5-C7-O9-H21 177°,0.0
2,C1-O2-C3-C4 80°; O2-C3-C4-C5 57°; C3-C4-C5-C6 168°; C4-C5-C7-O8 -48°; C5-C7-O9-H21 178°,3.2
3,C1-O2-C3-C4 179°; O2-C3-C4-C5 55°; C3-C4-C5-C6 60°; C4-C5-C7-O8 -19°; C5-C7-O9-H21 178°,3.3
4,C1-O2-C3-C4 177°; O2-C3-C4-C5 -63°; C3-C4-C5-C6 177°; C4-C5-C7-O8 126°; C5-C7-O9-H21 -178°,4.0
5,C1-O2-C3-C4 173°; O2-C3-C4-C5 -59°; C3-C4-C5-C6 -57°; C4-C5-C7-O8 -129°; C5-C7-O9-H21 180°,4.8

**C#CC[C@@H](C=C)OC(=O)CC#CC**

conformer,shape,relative energy (kJ/mol)
1,C2-C3-C4-C5 63°; C3-C4-C5-C6 125°; C3-C4-O7-C8 84°; C4-O7-C8-O9 -3°; O7-C8-C10-C11 -47°,0.0
2,C2-C3-C4-C5 63°; C3-C4-C5-C6 120°; C3-C4-O7-C8 81°; C4-O7-C8-O9 1°; O7-C8-C10-C11 58°,0.8
3,C2-C3-C4-C5 63°; C3-C4-C5-C6 122°; C3-C4-O7-C8 82°; C4-O7-C8-O9 -2°; O7-C8-C10-C11 179°,1.2
4,C2-C3-C4-C5 -59°; C3-C4-C5-C6 -116°; C3-C4-O7-C8 78°; C4-O7-C8-O9 0°; O7-C8-C10-C11 -180°,1.5
5,C2-C3-C4-C5 66°; C3-C4-C5-C6 -115°; C3-C4-O7-C8 81°; C4-O7-C8-O9 1°; O7-C8-C10-C11 62°,2.4

**O=C(NC1CCCCC1)N[C@@]12CCc3ccncc3[C@@H]1CCSC2**

conformer,shape,relative energy (kJ/mol)
1,O1-C2-N3-C4 179°; C2-N3-C4-C5 -79°; O1-C2-N10-C11 -12°; C2-N10-C11-C12 63°,0.0
2,O1-C2-N3-C4 -152°; C2-N3-C4-C5 47°; O1-C2-N10-C11 -2°; C2-N10-C11-C12 58°,8.4
3,O1-C2-N3-C4 9°; C2-N3-C4-C5 -79°; O1-C2-N10-C11 11°; C2-N10-C11-C12 -69°,10.1
4,O1-C2-N3-C4 -11°; C2-N3-C4-C5 165°; O1-C2-N10-C11 -5°; C2-N10-C11-C12 60°,15.9
5,O1-C2-N3-C4 -13°; C2-N3-C4-C5 -73°; O1-C2-N10-C11 -159°; C2-N10-C11-C12 42°,17.9

**O=C(NC1CCCCC1)N[C@@]12CCc3ccncc3[C@H]1CCSC2**

conformer,shape,relative energy (kJ/mol)
1,O1-C2-N3-C4 -4°; C2-N3-C4-C5 77°; O1-C2-N10-C11 -117°; C2-N10-C11-C12 57°; N3 on C4 axial; N10 on C11 axial; C12 on C11 equatorial; C19 on C20 equatorial,0.0
2,O1-C2-N3-C4 14°; C2-N3-C4-C5 74°; O1-C2-N10-C11 14°; C2-N10-C11-C12 53°,8.1
3,O1-C2-N3-C4 11°; C2-N3-C4-C5 75°; O1-C2-N10-C11 -19°; C2-N10-C11-C12 66°,9.4
4,O1-C2-N3-C4 167°; C2-N3-C4-C5 172°; O1-C2-N10-C11 15°; C2-N10-C11-C12 52°,9.6
5,O1-C2-N3-C4 166°; C2-N3-C4-C5 169°; O1-C2-N10-C11 -10°; C2-N10-C11-C12 63°,11.8

**NCc1ccc(F)s1**

conformer,shape,relative energy (kJ/mol)
1,H9-N1-C2-C3 -66°; N1-C2-C3-C4 141°,0.0
2,H9-N1-C2-C3 64°; N1-C2-C3-C4 106°,1.5

**CCOCN(C)[C@@H]1NCC[C@@](C)(SCNc2nnc(Br)[nH]2)[C@@H]1C#N**

conformer,shape,relative energy (kJ/mol)
1,C1-C2-O3-C4 178°; C2-O3-C4-N5 65°; O3-C4-N5-C6 72°; C4-N5-C7-N8 -71°; C10-C11-S13-C14 175°; N5 on C7 equatorial; C12 on C11 equatorial; S13 on C11 axial; C23 on C22 axial,0.0
2,C1-C2-O3-C4 -82°; C2-O3-C4-N5 -71°; O3-C4-N5-C6 154°; C4-N5-C7-N8 177°; C10-C11-S13-C14 -71°; N5 on C7 equatorial; C12 on C11 equatorial; S13 on C11 axial; C23 on C22 axial,2.9
3,C1-C2-O3-C4 -84°; C2-O3-C4-N5 -71°; O3-C4-N5-C6 153°; C4-N5-C7-N8 177°; C10-C11-S13-C14 -83°; N5 on C7 equatorial; C12 on C11 equatorial; S13 on C11 axial; C23 on C22 axial,10.5
4,C1-C2-O3-C4 -72°; C2-O3-C4-N5 -172°; O3-C4-N5-C6 -70°; C4-N5-C7-N8 -80°; C10-C11-S13-C14 174°; hydrogen bond N8-H···O3 2.24 Å; hydrogen bond N21-H···N24 2.01 Å,17.9
5,C1-C2-O3-C4 180°; C2-O3-C4-N5 -172°; O3-C4-N5-C6 74°; C4-N5-C7-N8 -67°; C10-C11-S13-C14 167°; N5 on C7 equatorial; C12 on C11 equatorial; S13 on C11 axial; C23 on C22 axial,19.5